Computed heats of reaction (gas phase, 298.15 K, machine-learned potential, ±3 kJ/mol)

reaction: type | heat of reaction (kJ/mol) | ΔG (kJ/mol) | log10 K
CC(C)CCC(C)[N+](=O)[O-] + ClCl = CC(CCC(C)(C)Cl)[N+](=O)[O-] + Cl: chlorination of a saturated carbon | -142.2 | -138.6 | 24.3
CC(C)CCC(C)[N+](=O)[O-] + 3 [H][H] = CC(C)CCC(C)N + 2 O: reduction of the nitro group with hydrogen | -424.2 | -411.2 | 72.0
CC(C)CCC(C)[N+](=O)[O-] + C = CC + CC(C)CCC[N+](=O)[O-]: exchange of groups with methane | 26.0 | 20.6 | -3.6
CC(C)CCC(C)[N+](=O)[O-] + ClCl = CC(C)CC(Cl)C(C)[N+](=O)[O-] + Cl: chlorination of a saturated carbon | -119.4 | -116.4 | 20.4
CC(C=O)CCC(N)=O + [H][H] = CC(CO)CCC(N)=O: hydrogenation of the C=O bond | -74.7 | -36.8 | 6.5
CC(C=O)CCC(N)=O + C = C=O + CC(C)CCC(N)=O: exchange of groups with methane | 51.3 | 43.1 | -7.6
CC(C=O)CCC(N)=O + O = CC(CCC(N)=O)C(O)O: hydration of the carbonyl group | -39.7 | 11.8 | -2.1
CC(C=O)CCC(N)=O + O = CC(C=O)CCC(=O)O + N: hydrolysis of the C(=O)-N bond | 9.3 | 7.0 | -1.2
CC(C=O)CCC1CC1 + CO = COC(O)C(C)CCC1CC1: addition of methanol to the carbonyl group | -44.8 | 9.9 | -1.7
CC(C=O)CCC1CC1 + [H][H] = CCCCCC(C)C=O: opening of the three-membered ring with hydrogen | -150.9 | -119.1 | 20.9
CC(C=O)CCC1CC1 + [H][H] = CC(CO)CCC1CC1: hydrogenation of the C=O bond | -68.2 | -31.5 | 5.5
CC(C=O)CCC1CC1 + C = CCC=O + CCCC1CC1: exchange of groups with methane | 14.2 | 4.7 | -0.8
CC(C=O)CCC=O + C = CCC=O + CCCC=O: exchange of groups with methane | 18.0 | 6.8 | -1.2
CC(C=O)CCC=O + O = CC(C=O)CCC(O)O: hydration of the carbonyl group | -31.6 | 22.4 | -3.9
CC(C=O)CCC=O + OO = CC(C=O)CCC(=O)O + O: oxidation of the C(=O)-H group with hydrogen peroxide | -367.4 | -362.6 | 63.5
CC(C=O)CCC=O + CN = CN=CCCC(C)C=O + O: imine formation with methylamine | -15.0 | -9.0 | 1.6